Enthalpies of isomers of C14H17NO3, calculated (isolated molecules, 298.15 K, from a machine-learned potential, ±0.3 kcal/mol):

isomer: relative enthalpy (kcal/mol)
O=C(O)[C@@]1(Cc2ccccn2)COC[C@@H]2CC[C@@H]21: 0.0
O=C(O)[C@@]1(Cc2ccccn2)COC[C@H]2CC[C@H]21: 0.6
O=C(O)[C@@]1(Cc2ccccn2)COC[C@@H]2CC[C@H]21: 8.3
O=C(O)[C@@]1(Cc2ccccn2)COC[C@H]2CC[C@@H]21: 10.4